Computed bond lengths and angles (isolated molecules, atoms numbered as in the SMILES, hydrogens last):

c1cnc2cc3c(cc2c1)CCCC3:

bond	length (Å)
C1:C2	1.415
C2:N3	1.313
N3:C4	1.365
C4:C5	1.410
C5:C6	1.376
C6:C7	1.424
C7:C8	1.376
C8:C9	1.412
C9:C10	1.414
C7-C11	1.511
C11-C12	1.522
C12-C13	1.522
C13-C14	1.522
C10:C1	1.368
C9:C4	1.416
C14-C6	1.511
C1-H15	1.080
C2-H16	1.084
C5-H17	1.083
C8-H18	1.084
C10-H19	1.082
C11-H20	1.091
C11-H21	1.094
C12-H22	1.090
C12-H23	1.094
C13-H24	1.090
C13-H25	1.093
C14-H26	1.091
C14-H27	1.094

angle	value (degrees)
C2-C1-C10	118.8
C1-C2-N3	124.4
C2-N3-C4	117.3
N3-C4-C5	118.4
N3-C4-C9	122.8
C5-C4-C9	118.7
C4-C5-C6	121.7
C5-C6-C7	119.6
C5-C6-C14	119.5
C7-C6-C14	120.9
C6-C7-C8	119.3
C6-C7-C11	120.9
C8-C7-C11	119.8
C7-C8-C9	121.8

c1cnc2cc3c(cc2c1)NCCCN3:

bond	length (Å)
C1:C2	1.413
C2:N3	1.315
N3:C4	1.363
C4:C5	1.410
C5:C6	1.377
C6:C7	1.433
C7:C8	1.377
C8:C9	1.412
C9:C10	1.411
C7-N11	1.403
N11-C12	1.462
C12-C13	1.515
C13-C14	1.515
C14-N15	1.461
C10:C1	1.370
C9:C4	1.415
N15-C6	1.402
C1-H16	1.080
C2-H17	1.083
C5-H18	1.083
C8-H19	1.084
C10-H20	1.082
N11-H21	1.008
C12-H22	1.098
C12-H23	1.089
C13-H24	1.090
C13-H25	1.092
C14-H26	1.089
C14-H27	1.098
N15-H28	1.009

angle	value (degrees)
C2-C1-C10	118.8
C1-C2-N3	124.3
C2-N3-C4	117.3
N3-C4-C5	118.5
N3-C4-C9	122.9
C5-C4-C9	118.6
C4-C5-C6	122.3
C5-C6-C7	119.1
C5-C6-N15	119.7
C7-C6-N15	121.0
C6-C7-C8	118.9
C6-C7-N11	121.0
C8-C7-N11	119.9
C7-C8-C9	122.3

c1cnc2cc3c(cc2c1)OCC[C@@H]3COC1CCCCC1:

bond	length (Å)
C1:C2	1.415
C2:N3	1.313
N3:C4	1.365
C4:C5	1.410
C5:C6	1.374
C6:C7	1.421
C7:C8	1.376
C8:C9	1.409
C9:C10	1.415
C7-O11	1.360
O11-C12	1.429
C12-C13	1.514
C13-C14	1.528
C14-C15	1.525
C15-O16	1.411
O16-C17	1.429
C17-C18	1.527
C18-C19	1.526
C19-C20	1.525
C20-C21	1.525
C21-C22	1.526
C10:C1	1.368
C22-C17	1.520
C9:C4	1.418
C14-C6	1.511
C1-H23	1.080
C2-H24	1.083
C5-H25	1.083
C8-H26	1.082
C10-H27	1.082
C12-H28	1.089
C12-H29	1.087
C13-H30	1.091
C13-H31	1.091
C14-H32	1.093
C15-H33	1.094
C15-H34	1.097
C17-H35	1.097
C18-H36	1.092
C18-H37	1.094
C19-H38	1.092
C19-H39	1.091
C20-H40	1.091
C20-H41	1.095
C21-H42	1.093
C21-H43	1.091
C22-H44	1.091
C22-H45	1.094

angle	value (degrees)
C2-C1-C10	119.0
C1-C2-N3	124.1
C2-N3-C4	117.3
N3-C4-C5	118.3
N3-C4-C9	123.1
C5-C4-C9	118.6
C4-C5-C6	122.1
C5-C6-C7	118.6
C5-C6-C14	120.4
C7-C6-C14	120.9
C6-C7-C8	120.8
C6-C7-O11	122.3
C8-C7-O11	116.8
C7-C8-C9	120.5